# Conformers (computed, isolated molecules, atoms numbered as in the SMILES, hydrogens last, from a machine-learned potential, ±0.1 kcal/mol)

## C#C[C@H](O)C(=O)OCC(N)=O

conformer: shape | relative energy (kcal/mol)
1: C2-C3-O4-H14 -103°; C2-C3-C5-O6 113°; C3-C5-O7-C8 177°; C5-O7-C8-C9 -167°; O7-C8-C9-N10 9°; hydrogen bond O4-H···O6 2.11 Å | 0.00
2: C2-C3-O4-H14 -87°; C2-C3-C5-O6 103°; C3-C5-O7-C8 173°; C5-O7-C8-C9 89°; O7-C8-C9-N10 -59°; hydrogen bond N10-H···O6 2.10 Å | 0.98
3: C2-C3-O4-H14 -46°; C2-C3-C5-O6 -99°; C3-C5-O7-C8 172°; C5-O7-C8-C9 -94°; O7-C8-C9-N10 -1° | 1.73
4: C2-C3-O4-H14 -109°; C2-C3-C5-O6 115°; C3-C5-O7-C8 -176°; C5-O7-C8-C9 69°; O7-C8-C9-N10 -166°; hydrogen bond O4-H···O6 2.07 Å | 1.74

## C#C[C@H](O)C(=O)OCC=C

1: C2-C3-O4-H13 -98°; C2-C3-C5-O6 107°; C3-C5-O7-C8 176°; C5-O7-C8-C9 -78°; O7-C8-C9-C10 -116°; hydrogen bond O4-H···O6 2.11 Å | 0.00
2: C2-C3-O4-H13 -98°; C2-C3-C5-O6 107°; C3-C5-O7-C8 177°; C5-O7-C8-C9 -177°; O7-C8-C9-C10 -123°; hydrogen bond O4-H···O6 2.11 Å | 0.10

## C#C[C@H](O)C(=O)OCCN

1: C2-C3-O4-H13 -99°; C2-C3-C5-O6 108°; C3-C5-O7-C8 171°; C5-O7-C8-C9 -81°; O7-C8-C9-N10 -57°; hydrogen bond O4-H···O6 2.11 Å | 0.00
2: C2-C3-O4-H13 -104°; C2-C3-C5-O6 113°; C3-C5-O7-C8 176°; C5-O7-C8-C9 -163°; O7-C8-C9-N10 62°; hydrogen bond O4-H···O6 2.09 Å | 0.16
3: C2-C3-O4-H13 -102°; C2-C3-C5-O6 110°; C3-C5-O7-C8 178°; C5-O7-C8-C9 -177°; O7-C8-C9-N10 -65°; hydrogen bond O4-H···O6 2.09 Å | 0.19
4: C2-C3-O4-H13 -109°; C2-C3-C5-O6 115°; C3-C5-O7-C8 -175°; C5-O7-C8-C9 96°; O7-C8-C9-N10 -58°; hydrogen bond O4-H···O6 2.05 Å | 0.83
5: C2-C3-O4-H13 -93°; C2-C3-C5-O6 104°; C3-C5-O7-C8 176°; C5-O7-C8-C9 102°; O7-C8-C9-N10 -62°; hydrogen bond O4-H···O6 2.14 Å | 0.89

## C#C[C@H](O)C(=O)OCN

1: C2-C3-O4-H12 -102°; C2-C3-C5-O6 110°; C3-C5-O7-C8 176°; C5-O7-C8-N9 -176°; O7-C8-N9-H15 61°; hydrogen bond O4-H···O6 2.08 Å | 0.00
2: C2-C3-O4-H12 -101°; C2-C3-C5-O6 109°; C3-C5-O7-C8 179°; C5-O7-C8-N9 71°; O7-C8-N9-H15 -99°; hydrogen bond O4-H···O6 2.09 Å | 1.59
3: C2-C3-O4-H12 -100°; C2-C3-C5-O6 108°; C3-C5-O7-C8 176°; C5-O7-C8-N9 176°; O7-C8-N9-H15 -120°; hydrogen bond O4-H···O6 2.08 Å | 3.40
4: C2-C3-O4-H12 -67°; C2-C3-C5-O6 -90°; C3-C5-O7-C8 -176°; C5-O7-C8-N9 71°; O7-C8-N9-H15 133° | 3.58
5: C2-C3-O4-H12 -157°; C2-C3-C5-O6 -34°; C3-C5-O7-C8 177°; C5-O7-C8-N9 -180°; O7-C8-N9-H15 62° | 4.01

## C#C[C@H](O)C(=O)OCOC(C)=O

1: C2-C3-O4-H15 -96°; C2-C3-C5-O6 107°; C3-C5-O7-C8 173°; C5-O7-C8-O9 -80°; O7-C8-O9-C10 -81°; hydrogen bond O4-H···O6 2.14 Å | 0.00
2: C2-C3-O4-H15 -102°; C2-C3-C5-O6 111°; C3-C5-O7-C8 -180°; C5-O7-C8-O9 177°; O7-C8-O9-C10 -80°; hydrogen bond O4-H···O6 2.10 Å | 0.94
3: C2-C3-O4-H15 -94°; C2-C3-C5-O6 106°; C3-C5-O7-C8 175°; C5-O7-C8-O9 -176°; O7-C8-O9-C10 82°; hydrogen bond O4-H···O6 2.15 Å | 1.04
4: C2-C3-O4-H15 -96°; C2-C3-C5-O6 108°; C3-C5-O7-C8 178°; C5-O7-C8-O9 81°; O7-C8-O9-C10 -178°; hydrogen bond O4-H···O6 2.15 Å | 1.26
5: C2-C3-O4-H15 -97°; C2-C3-C5-O6 108°; C3-C5-O7-C8 176°; C5-O7-C8-O9 -79°; O7-C8-O9-C10 177°; hydrogen bond O4-H···O6 2.14 Å | 1.33

## C#C[C@H](O)C(=O)OCSC

1: C2-C3-O4-H13 -96°; C2-C3-C5-O6 107°; C3-C5-O7-C8 176°; C5-O7-C8-S9 97°; O7-C8-S9-C10 -82°; hydrogen bond O4-H···O6 2.13 Å | 0.00
2: C2-C3-O4-H13 -99°; C2-C3-C5-O6 109°; C3-C5-O7-C8 174°; C5-O7-C8-S9 -172°; O7-C8-S9-C10 68°; hydrogen bond O4-H···O6 2.11 Å | 0.31
3: C2-C3-O4-H13 -100°; C2-C3-C5-O6 109°; C3-C5-O7-C8 176°; C5-O7-C8-S9 -179°; O7-C8-S9-C10 69°; hydrogen bond O4-H···O6 2.11 Å | 0.32
4: C2-C3-O4-H13 -61°; C2-C3-C5-O6 -92°; C3-C5-O7-C8 -179°; C5-O7-C8-S9 -175°; O7-C8-S9-C10 72° | 2.27